# Bond dissociation enthalpies of CC1OCNC(NC(=O)C2CCSCC2)CC1Cc1nn[nH]n1, computed (gas phase, 298.15 K, from a machine-learned potential, ±0.03 eV)

bond	radicals formed	bond dissociation enthalpy (eV)
C-C	methyl radical ([CH3]) + O=C(NC1CC(Cc2nn[nH]n2)[CH]OCN1)C1CCSCC1	3.892
C-N	CC1OCN[CH]CC1Cc1nn[nH]n1 + [NH]C(=O)C1CCSCC1	3.921
C-N	CC1OCNC([NH])CC1Cc1nn[nH]n1 + O=[C]C1CCSCC1	4.225
C-C	CC1OCNC(N[C]=O)CC1Cc1nn[nH]n1 + [CH]1CCSCC1	3.756
C-C	CC1[CH]CC(NC(=O)C2CCSCC2)NCO1 + [CH2]c1nn[nH]n1	3.508
C-C	[CH2]C1CC(NC(=O)C2CCSCC2)NCOC1C + [c]1nn[nH]n1	5.010
C-H	[CH2]C1OCNC(NC(=O)C2CCSCC2)CC1Cc1nn[nH]n1 + hydrogen atom ([H])	4.447
C-H	C[C]1OCNC(NC(=O)C2CCSCC2)CC1Cc1nn[nH]n1 + hydrogen atom ([H])	4.204
C-H	CC1O[CH]NC(NC(=O)C2CCSCC2)CC1Cc1nn[nH]n1 + hydrogen atom ([H])	4.189
N-H	CC1OC[N]C(NC(=O)C2CCSCC2)CC1Cc1nn[nH]n1 + hydrogen atom ([H])	4.085
C-H	CC1OCN[C](NC(=O)C2CCSCC2)CC1Cc1nn[nH]n1 + hydrogen atom ([H])	3.979
N-H	CC1OCNC([N]C(=O)C2CCSCC2)CC1Cc1nn[nH]n1 + hydrogen atom ([H])	4.747
C-H	CC1OCNC(NC(=O)[C]2CCSCC2)CC1Cc1nn[nH]n1 + hydrogen atom ([H])	4.002
C-H	CC1OCNC(NC(=O)C2[CH]CSCC2)CC1Cc1nn[nH]n1 + hydrogen atom ([H])	4.272
C-H	CC1OCNC(NC(=O)C2C[CH]SCC2)CC1Cc1nn[nH]n1 + hydrogen atom ([H])	4.033
C-H	CC1OCNC(NC(=O)C2CCSCC2)[CH]C1Cc1nn[nH]n1 + hydrogen atom ([H])	4.323
C-H	CC1OCNC(NC(=O)C2CCSCC2)C[C]1Cc1nn[nH]n1 + hydrogen atom ([H])	4.267
C-H	CC1OCNC(NC(=O)C2CCSCC2)CC1[CH]c1nn[nH]n1 + hydrogen atom ([H])	3.939
N-H	CC1OCNC(NC(=O)C2CCSCC2)CC1CC1=N[N]N=N1 + hydrogen atom ([H])	4.752